Calculated forces (±0.009 eV/Å), one bond to hydrogen stretched or pressed. Atoms in the order of the SMILES, hydrogens last

molecule	bond	relaxed length (Å)	length (Å)	force on H, away from its neighbour (eV/Å)	energy above the relaxed shape (eV)
C=C[C@@H](O/C=C\[C@H]1CO1)C(F)(F)F	C5–H18	1.083	0.954	6.601	0.375
C#CCOCc1ccco1	C3–H13	1.094	1.204	-2.546	0.156